Computed geometry and vibrations (isolated molecules, Å, at the energy minimum)

**COc1ccc(/C=N/CN(C)C)cc1, C11H16N2O**

30
C11H16N2O
H 0.518 -0.089 2.076
C -0.325 1.800 -2.023
H -1.382 5.508 -1.031
H -2.950 4.667 -1.120
H 1.273 -3.592 -0.861
N 1.211 -3.575 1.271
C -1.061 2.959 -0.031
H -0.555 -3.235 2.328
O -1.430 3.841 -2.265
C -0.956 2.895 -1.416
C 1.699 -2.239 1.503
H -0.611 1.972 1.815
C -2.065 4.964 -1.685
H -1.543 3.791 0.457
H -0.543 -4.694 1.331
H -2.360 5.601 -2.512
H 2.788 -2.261 1.430
C -0.236 -3.650 1.372
H 1.420 -1.943 2.523
H 2.764 -4.073 -0.030
H 0.684 -0.064 -1.707
H 1.379 -5.170 -0.055
H -0.749 -3.106 0.569
H -0.259 1.779 -3.101
C 0.096 0.833 0.148
C 0.638 -0.234 0.993
N 1.215 -1.267 0.528
C -0.531 1.923 0.736
C 1.676 -4.124 0.008
C 0.193 0.783 -1.250

Vibrational wavenumbers, cm⁻¹: 27, 48, 67, 73, 116, 143, 198, 230, 242, 254, 271, 277, 301, 384, 400, 410, 429, 452, 484, 531, 574, 629, 658, 735, 782, 823, 847, 856, 881, 946, 978, 998, 1022, 1029, 1056, 1073, 1080, 1088, 1121, 1125, 1183, 1188, 1192, 1214, 1218, 1255, 1286, 1324, 1330, 1348, 1361, 1382, 1407, 1440, 1454, 1466, 1480, 1487, 1492, 1500, 1507, 1511, 1517, 1526, 1554, 1625, 1660, 1699, 2974, 2978, 2982, 2990, 3023, 3072, 3073, 3077, 3093, 3115, 3119, 3160, 3172, 3198, 3212, 3222
Zero-point energy: 161.1 kcal/mol
Entropy at 298.15 K (vibrations below 60 cm^-1 counted as 60): 497.2 J/(mol K)
Rotational constants (GHz): 2.295, 0.238, 0.229

**COc1ccc(/C=N\CN(C)C)cc1, C11H16N2O**

30
C11H16N2O
H -1.048 -3.307 2.463
H -2.688 2.421 -1.518
H -0.892 4.573 -2.682
C 2.402 -4.467 0.974
C -0.273 -0.227 1.215
C 0.968 -0.551 0.673
C -0.076 1.837 -0.958
C -0.881 1.120 1.171
H -1.519 1.342 2.027
H 2.538 -5.524 1.175
H 2.452 -2.053 0.336
C -0.495 -2.525 1.963
H 0.957 2.160 -0.810
H 0.484 4.318 -1.604
C 0.744 -2.836 1.397
H -1.159 4.355 -0.938
H 1.567 0.210 0.195
C -0.982 -1.236 1.882
H -0.073 0.785 -1.261
H -1.937 -0.999 2.334
C -1.994 2.208 -2.341
N -0.630 2.611 -2.043
H 3.206 -3.900 1.445
O 1.145 -4.125 1.528
H 2.417 -4.296 -0.103
C -0.552 4.040 -1.795
H -2.019 1.138 -2.547
H -2.337 2.736 -3.229
N -0.808 2.035 0.288
C 1.483 -1.842 0.762

Vibrational wavenumbers, cm⁻¹: 24, 52, 62, 109, 121, 158, 180, 217, 244, 254, 262, 288, 318, 386, 407, 420, 430, 490, 505, 532, 582, 637, 677, 725, 787, 826, 838, 856, 873, 921, 962, 976, 983, 1030, 1047, 1072, 1080, 1091, 1119, 1133, 1183, 1193, 1197, 1211, 1214, 1222, 1295, 1324, 1338, 1341, 1366, 1386, 1417, 1437, 1455, 1461, 1480, 1484, 1486, 1499, 1508, 1513, 1517, 1527, 1553, 1622, 1658, 1686, 2980, 2994, 3006, 3025, 3062, 3072, 3074, 3077, 3095, 3114, 3116, 3163, 3175, 3208, 3209, 3225
Zero-point energy: 161.3 kcal/mol
Entropy at 298.15 K (vibrations below 60 cm^-1 counted as 60): 493.3 J/(mol K)
Rotational constants (GHz): 1.759, 0.272, 0.256

**COc1ccc(/C=N\COc2ccccc2)cc1, C15H15NO2**

33
C15H15NO2
H -2.926 -3.303 2.201
H -4.681 -2.468 3.409
C 3.733 3.287 -1.473
H 2.050 3.266 -0.124
H -1.483 -3.462 0.231
O -3.212 -1.025 3.673
C 3.664 1.655 -3.231
C 2.446 1.171 -2.755
C -0.917 -0.218 1.006
H -0.324 0.633 0.707
C -0.018 -1.634 -0.924
C -1.715 -0.126 2.130
H 5.256 3.073 -2.976
H -3.305 -2.955 4.431
C 1.874 1.769 -1.637
C -3.959 -2.128 4.153
H 0.321 -2.664 -1.041
O 0.680 1.383 -1.089
H -0.173 0.881 -2.884
C -2.375 -2.434 1.877
H -1.141 0.613 -1.411
H 4.226 4.106 -0.970
N 0.325 -0.846 -1.869
C -0.837 -1.420 0.285
C 2.518 2.823 -0.991
H -1.773 0.792 2.697
C -2.457 -1.226 2.566
H 4.108 1.190 -4.100
C -0.147 0.526 -1.854
H -4.485 -1.771 5.031
C 4.311 2.708 -2.600
C -1.556 -2.518 0.757
H 1.973 0.322 -3.225

Vibrational wavenumbers, cm⁻¹: 20, 44, 49, 62, 88, 112, 149, 162, 235, 244, 271, 287, 326, 391, 401, 421, 431, 435, 508, 514, 525, 561, 615, 628, 647, 672, 704, 734, 766, 788, 800, 825, 839, 853, 862, 909, 946, 973, 979, 996, 1008, 1013, 1016, 1031, 1044, 1073, 1081, 1102, 1138, 1157, 1170, 1182, 1195, 1202, 1213, 1227, 1256, 1295, 1303, 1338, 1342, 1346, 1361, 1421, 1423, 1460, 1480, 1492, 1507, 1517, 1529, 1537, 1554, 1618, 1638, 1650, 1657, 1683, 3026, 3043, 3086, 3095, 3096, 3163, 3173, 3183, 3190, 3202, 3202, 3210, 3216, 3221, 3223
Zero-point energy: 169.2 kcal/mol
Entropy at 298.15 K (vibrations below 60 cm^-1 counted as 60): 528.0 J/(mol K)
Rotational constants (GHz): 1.278, 0.159, 0.146

**COc1ccc(/C=N\C[Si](C)(C)C)cc1, C12H19NOSi**

34
C12H19NOSi
H -4.566 -1.796 -0.382
C -3.054 -0.968 -1.646
C -3.302 -0.897 -3.995
O -3.818 -1.258 -2.729
H 1.907 -1.492 1.909
C -1.811 -0.344 -1.703
H 3.953 2.014 2.670
C 1.311 -0.719 1.413
Si 2.520 0.708 1.128
H 0.942 -1.143 0.473
H 2.467 1.479 3.468
N 0.281 -0.322 2.349
C 1.651 2.187 0.383
H 2.305 3.060 0.421
H 4.389 -0.746 0.386
C -3.594 -1.325 -0.408
H -3.162 0.183 -4.070
H 0.742 2.431 0.936
C 3.850 0.103 -0.037
H 3.428 -0.212 -0.993
H -0.158 0.408 -0.587
H 4.578 0.890 -0.240
H -3.321 -1.329 1.707
H -4.040 -1.217 -4.722
C 3.254 1.183 2.774
C -0.946 -0.222 2.012
H -1.627 0.043 2.820
C -2.889 -1.063 0.751
H 1.382 2.028 -0.662
C -1.620 -0.467 0.717
H 3.791 0.344 3.219
H -2.354 -1.401 -4.192
H -1.384 -0.036 -2.644
C -1.106 -0.103 -0.525

Vibrational wavenumbers, cm⁻¹: 26, 27, 47, 71, 102, 124, 143, 152, 155, 161, 190, 198, 214, 233, 242, 268, 291, 326, 346, 392, 427, 490, 515, 542, 608, 631, 646, 678, 686, 693, 706, 717, 728, 774, 797, 824, 831, 839, 861, 867, 881, 894, 931, 968, 981, 993, 1030, 1081, 1130, 1183, 1194, 1207, 1213, 1226, 1242, 1286, 1288, 1293, 1295, 1337, 1339, 1415, 1451, 1457, 1461, 1462, 1469, 1472, 1478, 1480, 1482, 1507, 1517, 1552, 1622, 1659, 1679, 2998, 3023, 3025, 3026, 3029, 3048, 3084, 3092, 3105, 3108, 3110, 3111, 3112, 3121, 3160, 3175, 3207, 3213, 3229
Zero-point energy: 178.3 kcal/mol
Entropy at 298.15 K (vibrations below 60 cm^-1 counted as 60): 564.2 J/(mol K)
Rotational constants (GHz): 1.069, 0.238, 0.209